# Isomers, calculated (gas phase, 298.15 K)

## C9H12O2 (±0.9 kJ/mol)

isomer	enthalpy above the lowest of these (kJ/mol)
C#CCC(=O)/C=C/[C@H](O)CC	0
C#CCC(=O)/C=C\[C@H](O)CC	1

## C10H16O4S (±1 kJ/mol)

isomer	enthalpy above the lowest of these (kJ/mol)
C=C[C@@H](C[C@@H](C=C)OC(C)=O)S(C)(=O)=O	0
C=C[C@H](C[C@@H](C=C)S(C)(=O)=O)OC(C)=O	6

## C13H16O3 (±3 kJ/mol)

isomer	enthalpy above the lowest of these (kJ/mol)
Cc1ccc(C[C@H](CC=O)CC(=O)O)cc1	0
O=C(OCC1CC1)[C@H](O)Cc1ccccc1	112
COCC(=O)/C=C/[C@H](O)c1ccc(C)cc1	181
C=C[C@H](OC/C=C/CO)Oc1ccccc1	254

## C3H6O3 (±0.7 kJ/mol)

isomer	enthalpy above the lowest of these (kJ/mol)
CO[C@H]1O[C@H]1O	0
CO[C@H]1O[C@@H]1O	9

## C7H7BO3S (±2 kJ/mol)

isomer	enthalpy above the lowest of these (kJ/mol)
O=C=C(Cc1cccs1)B(O)O	0
C#COB(O)c1cc(SC)co1	255

## C13H9F2N3O2 (±1.3 kJ/mol)

isomer	enthalpy above the lowest of these (kJ/mol)
O=C(Cc1ccc(F)nn1)c1ccc(/C=N/O)c(F)c1	0
O=C(Cc1ccc(F)nn1)c1ccc(/C=N\O)c(F)c1	10